Geometry and vibrations, calculated (gas phase, Å, at the energy minimum)

O[C@@H](C[C@]12CCN[C@H]1CNC2)C(F)(F)F, C9H15F3N2O:

30
O[C@@H](C[C@]12CCN[C@H]1CNC2)C(F)(F)F
H -1.22 -1.41 -0.81
H 1.52 0.59 1.79
C -0.90 1.06 0.25
H -2.04 0.26 3.24
F 1.10 -1.92 -3.94
C 0.13 2.20 0.24
H 1.71 -1.15 -1.59
H -1.40 0.99 -0.71
F 0.59 -3.31 -2.38
N -1.90 1.11 1.32
H 0.11 -1.20 2.51
H 2.19 2.09 0.04
C -0.65 -0.74 1.88
H -2.22 2.05 1.50
C 0.65 -1.03 -1.81
H 2.14 -0.38 0.44
C -0.06 -0.22 0.55
H -1.42 -1.48 1.67
H 0.16 -2.25 -0.12
O 0.39 0.22 -2.40
N 1.38 1.52 -0.12
H 0.18 2.66 1.23
C 0.34 -2.08 -2.86
H -0.11 2.98 -0.49
H 0.84 0.86 -1.82
F -0.93 -2.05 -3.25
C 1.36 0.33 0.73
H -0.51 1.12 2.97
C -0.17 -1.30 -0.54
C -1.28 0.49 2.50

Vibrational wavenumbers, cm⁻¹: 49, 62, 104, 120, 147, 206, 230, 250, 263, 292, 324, 372, 405, 422, 438, 501, 547, 559, 573, 594, 613, 645, 709, 752, 783, 807, 844, 871, 909, 929, 946, 966, 970, 996, 1022, 1024, 1048, 1068, 1115, 1134, 1150, 1158, 1163, 1173, 1176, 1206, 1211, 1234, 1262, 1263, 1274, 1297, 1304, 1320, 1341, 1354, 1359, 1370, 1377, 1397, 1408, 1430, 1446, 1482, 1491, 1513, 1520, 1529, 1539, 2958, 2978, 2982, 3018, 3036, 3055, 3088, 3092, 3094, 3099, 3108, 3109, 3506, 3532, 3540
Zero-point energy: 158.0 kcal/mol
Entropy at 298.15 K (vibrations below 60 cm^-1 counted as 60): 471.9 J/(mol K)
Rotational constants (GHz): 1.183, 0.363, 0.333

CO[C@@]1(F)C[C@H](S)[C@@H]1B(O)OCO[C@@H]1CCC[C@H]2OCC[C@H]2C1, C15H26BFO5S:

49
CO[C@@]1(F)C[C@H](S)[C@@H]1B(O)OCO[C@@H]1CCC[C@H]2OCC[C@H]2C1
C 2.77 -2.13 1.41
H -3.55 2.72 -0.66
O 1.65 -3.56 -0.13
O 1.90 0.72 -1.88
H -3.66 -1.82 0.67
C -2.23 -0.53 1.68
H -0.28 0.79 0.17
H -1.96 -2.19 0.27
C -3.33 0.67 -0.10
H 4.40 0.36 1.24
O -2.72 -0.51 -0.60
H -1.15 -0.54 1.78
B 2.30 0.13 -0.71
H -3.93 1.56 -1.92
C -3.22 1.78 -1.12
H 1.46 -3.30 -2.19
H 1.95 0.13 -2.63
C 1.88 2.22 0.46
C 1.80 -2.25 0.24
C -1.62 1.94 1.42
C -2.72 0.89 1.30
H 4.36 -2.67 0.04
H -2.04 2.94 1.37
H 0.13 2.69 -1.46
H -2.66 -0.87 2.62
O 0.66 2.38 1.09
H -0.07 -3.32 -1.27
H -1.48 0.99 -2.09
C -0.48 1.84 0.41
H 2.61 2.75 1.07
C -0.78 2.61 -0.87
C 2.74 -1.39 -0.65
F 0.55 -1.69 0.44
H 2.91 -3.02 2.02
C 0.93 -3.75 -1.34
O 2.29 0.86 0.44
H 1.88 2.61 -0.56
C -1.84 1.96 -1.75
H -3.52 1.20 1.98
S 5.19 -0.64 0.81
H -1.95 2.58 -2.64
H -1.08 3.62 -0.59
H -1.17 1.84 2.41
H 2.91 -1.80 -1.65
H -4.40 0.46 0.05
H 2.51 -1.26 2.02
H 0.87 -4.82 -1.49
C 3.86 -1.77 0.38
C -2.67 -1.39 0.50

Vibrational wavenumbers, cm⁻¹: 13, 22, 46, 49, 62, 66, 84, 95, 98, 132, 139, 171, 181, 195, 213, 218, 243, 268, 290, 301, 315, 319, 328, 354, 362, 366, 389, 404, 448, 456, 469, 523, 528, 533, 569, 582, 594, 640, 647, 673, 721, 723, 759, 783, 832, 840, 848, 879, 894, 905, 913, 932, 942, 950, 960, 985, 988, 1006, 1007, 1024, 1030, 1065, 1067, 1073, 1082, 1088, 1102, 1121, 1138, 1143, 1154, 1163, 1180, 1184, 1185, 1191, 1206, 1222, 1229, 1236, 1249, 1252, 1256, 1268, 1269, 1296, 1310, 1311, 1324, 1331, 1338, 1338, 1355, 1363, 1379, 1384, 1390, 1398, 1402, 1404, 1411, 1421, 1431, 1470, 1480, 1482, 1484, 1486, 1493, 1502, 1505, 1507, 1518, 1522, 1540, 2713, 2954, 2992, 3025, 3028, 3030, 3032, 3041, 3044, 3055, 3068, 3074, 3074, 3074, 3081, 3089, 3091, 3096, 3099, 3109, 3121, 3131, 3138, 3163, 3166, 3897
Zero-point energy: 260.7 kcal/mol
Entropy at 298.15 K (vibrations below 60 cm^-1 counted as 60): 666.1 J/(mol K)
Rotational constants (GHz): 0.371, 0.172, 0.142